## Enthalpies of isomers, computed (gas phase, 298.15 K)

### C10H10F4O (±0.7 kcal/mol)

isomer: relative enthalpy (kcal/mol)
Cc1cccc(OCCC(F)(F)F)c1F: 13.6
OC[C@@H](F)Cc1ccc(C(F)(F)F)cc1: 6.7
F[C@@H](COC(F)(F)F)Cc1ccccc1: 6.6
Cc1ccc(C[C@@H](F)OC(F)(F)F)cc1: 0.0

### C5H8O2S (±0.18 kcal/mol)

COC(=O)/C=C(\C)S: 3.4
COC(=O)/C=C(/C)S: 0.0

### C11H7ClF3NO2 (±0.3 kcal/mol)

O=C1NC(=O)[C@@H](C(F)(F)F)[C@H]1c1ccc(Cl)cc1: 3.0
O=C1NC(=O)[C@@H](c2ccc(Cl)cc2)[C@@H]1C(F)(F)F: 0.0

### C14H26ClN4P (±0.3 kcal/mol)

CCc1nnn([P@@](C)[C@H](C)CC2(NC)CCCC2)c1Cl: 0.2
CCc1nnn([P@@](C)[C@@H](C)CC2(NC)CCCC2)c1Cl: 0.0

### C5H11BrFP (±0.4 kcal/mol)

CP(C)C[C@@H](Br)CF: 1.3
CP(C)CC[C@@H](F)Br: 0.7
CP(C)[C@@H](Br)CCF: 0.0

### C5H11NO2 (±0.4 kcal/mol)

CC[C@@H](CCO)N=O: 70.2
COC[C@@H](N)CC=O: 36.5
C=C[C@@H](O)[C@@H](O)CN: 33.9
CCCOC(=N)CO: 25.9
C=CCCC(N)(O)O: 20.3
N[C@@H]1CCC[C@@H](O)O1: 12.6
C[C@@H]1CC[C@](N)(O)O1: 8.9
C[C@@H](O)CCC(N)=O: 0.0

### C11H13F3N2O3S3 (±0.9 kcal/mol)

COC(=O)[C@@H]1c2nc(C(F)(F)F)sc2CN[C@]1(S)[C@H](S)CO: 23.5
Cc1nc(S[C@@]2(C(N)=O)CC[C@@H](OC(F)(F)F)[C@H](O)S2)cs1: 0.0

### C14H18F3N5O (±0.3 kcal/mol)

FC(F)(F)Oc1ncnnc1/C=N\[C@@H]1CC[C@@H]2CCCC[C@@H]2N1: 8.8
FC(F)(F)Oc1ncnnc1/C=N/[C@@H]1CC[C@@H]2CCCC[C@@H]2N1: 2.5
FC(F)(F)Oc1ncnnc1/C=N/[C@@H]1CC[C@H]2CCCC[C@H]2N1: 0.2
FC(F)(F)Oc1ncnnc1/C=N\[C@@H]1CC[C@@H]2CCCC[C@H]2N1: 0.0